# Enthalpies of homolysis of CCCOCC(=O)OC, calculated (gas phase, 298.15 K, some bonds left out, ±0.5 kcal/mol)

{"bond": "C-H", "radicals_formed": "[CH2]CCOCC(=O)OC + [H]", "enthalpy_of_homolysis_kcal_per_mol": 101.5}
{"bond": "C-H", "radicals_formed": "C[CH]COCC(=O)OC + [H]", "enthalpy_of_homolysis_kcal_per_mol": 99.8}
{"bond": "C-H", "radicals_formed": "[CH2]OC(=O)COCCC + [H]", "enthalpy_of_homolysis_kcal_per_mol": 99.5}
{"bond": "C-O", "radicals_formed": "CCCOC[C]=O + C[O]", "enthalpy_of_homolysis_kcal_per_mol": 99.3}
{"bond": "C-H", "radicals_formed": "CC[CH]OCC(=O)OC + [H]", "enthalpy_of_homolysis_kcal_per_mol": 96.1}
{"bond": "C-C", "radicals_formed": "[CH3] + [CH2]COCC(=O)OC", "enthalpy_of_homolysis_kcal_per_mol": 90.7}
{"bond": "C-H", "radicals_formed": "CCCO[CH]C(=O)OC + [H]", "enthalpy_of_homolysis_kcal_per_mol": 88.0}
{"bond": "C-C", "radicals_formed": "[CH2]OCCC + CO[C]=O", "enthalpy_of_homolysis_kcal_per_mol": 88.0}
{"bond": "C-O", "radicals_formed": "[CH2]CC + COC(=O)C[O]", "enthalpy_of_homolysis_kcal_per_mol": 87.9}
{"bond": "C-C", "radicals_formed": "[CH2]C + [CH2]OCC(=O)OC", "enthalpy_of_homolysis_kcal_per_mol": 87.6}
{"bond": "C-O", "radicals_formed": "CCC[O] + [CH2]C(=O)OC", "enthalpy_of_homolysis_kcal_per_mol": 79.5}